# Conformers of C[C@@](/C(Cl)=N\O)(c1cn([C@@](N)(C=O)C(F)F)nn1)c1nnno1 (computed, gas phase, atoms numbered as in the SMILES, hydrogens last, ±0.1 kcal/mol)

conformer,shape,relative energy (kcal/mol)
1,C1-C2-C3-Cl4 102°; C3-N5-O6-H27 -175°; C1-C2-C7-C8 158°; C8-N9-C10-N11 65°; N9-C10-N11-H29 -45°,0.00
2,C1-C2-C3-Cl4 101°; C3-N5-O6-H27 -175°; C1-C2-C7-C8 162°; C8-N9-C10-N11 -15°; N9-C10-N11-H29 -54°,0.21
3,C1-C2-C3-Cl4 101°; C3-N5-O6-H27 -175°; C1-C2-C7-C8 161°; C8-N9-C10-N11 25°; N9-C10-N11-H29 -100°; hydrogen bond N11-H···O13 2.16 Å,0.46
4,C1-C2-C3-Cl4 102°; C3-N5-O6-H27 -176°; C1-C2-C7-C8 161°; C8-N9-C10-N11 -138°; N9-C10-N11-H29 -36°,0.69
5,C1-C2-C3-Cl4 101°; C3-N5-O6-H27 -175°; C1-C2-C7-C8 -10°; C8-N9-C10-N11 58°; N9-C10-N11-H29 48°,2.63